# Tautomers, calculated (isolated molecules, 298.15 K, ±1.9 kJ/mol)

tautomer A	tautomer B	ΔH (A to B) (kJ/mol)	ΔG (A to B) (kJ/mol)	B at equilibrium (%)
C=C(O)c1cnns1	CC(=O)c1cnns1	-44.9	-47.1	>99
C=C(C)C=C(O)N=CCC	C=C(C)CC(=O)N=CCC	-41.4	-44.3	>99
OC(=CC1CC1)Oc1ccccc1	O=C(CC1CC1)Oc1ccccc1	-95.7	-97.6	>99